Calculated conformers (gas phase, atoms numbered as in the SMILES, hydrogens last, ±0.4 kJ/mol)

**CC(C)(C)c1ccc2c([N+](=O)[O-])c[nH]c2c1**

conformer: shape, ΔE (kJ/mol)
- 1: C1-C2-C5-C6 180°; C8-C9-N10-O11 180°, 0.00
- 2: C1-C2-C5-C6 0°; C8-C9-N10-O11 1°, 2.73

**C=C(C)[C@@](O)(CCl)OC**

- 1: C1-C2-C4-O5 -8°; C2-C4-O5-H15 168°; C2-C4-C6-Cl7 -173°; C2-C4-O8-C9 64°, 0.00
- 2: C1-C2-C4-O5 154°; C2-C4-O5-H15 167°; C2-C4-C6-Cl7 -169°; C2-C4-O8-C9 70°, 0.42
- 3: C1-C2-C4-O5 6°; C2-C4-O5-H15 68°; C2-C4-C6-Cl7 -62°; C2-C4-O8-C9 62°, 6.22
- 4: C1-C2-C4-O5 -33°; C2-C4-O5-H15 -44°; C2-C4-C6-Cl7 67°; C2-C4-O8-C9 -176°, 8.85
- 5: C1-C2-C4-O5 -14°; C2-C4-O5-H15 -48°; C2-C4-C6-Cl7 -56°; C2-C4-O8-C9 180°, 13.46

**Cc1nc(O)nn1CC(=O)c1cnc[nH]1**

- 1: N3-C4-O5-H19 0°; N6-N7-C8-C9 -96°; N7-C8-C9-O10 -118°; C8-C9-C11-C12 172°; hydrogen bond N15-H···N6 1.99 Å, 0.00
- 2: N3-C4-O5-H19 0°; N6-N7-C8-C9 93°; N7-C8-C9-O10 116°; C8-C9-C11-C12 -170°; hydrogen bond N15-H···N6 1.98 Å, 0.05
- 3: N3-C4-O5-H19 1°; N6-N7-C8-C9 115°; N7-C8-C9-O10 141°; C8-C9-C11-C12 -2°, 4.06
- 4: N3-C4-O5-H19 1°; N6-N7-C8-C9 91°; N7-C8-C9-O10 26°; C8-C9-C11-C12 5°, 6.13
- 5: N3-C4-O5-H19 -176°; N6-N7-C8-C9 98°; N7-C8-C9-O10 120°; C8-C9-C11-C12 -172°; hydrogen bond N15-H···N6 2.00 Å, 7.86

**CC[C@@]1(F)C[C@@H](F)CO1**

- 1: C1-C2-C3-F4 176°, 0.00
- 2: C1-C2-C3-F4 -61°, 0.05
- 3: C1-C2-C3-F4 61°, 0.13

19
CC[C@@]1(F)C[C@@H](F)CO1 conformer 1, 0.00 kJ/mol
C 0.123 0.755 2.107
C -0.829 -0.283 1.532
C -0.547 -0.620 0.090
F -1.438 -1.639 -0.276
C -0.698 0.495 -0.953
C 0.575 0.410 -1.782
F 1.456 1.409 -1.380
C 1.141 -0.939 -1.396
O 0.742 -1.113 -0.040
H 0.060 1.703 1.574
H 1.151 0.407 2.049
H -0.118 0.947 3.151
H -0.758 -1.215 2.092
H -1.863 0.056 1.595
H -0.773 1.479 -0.497
H -1.588 0.313 -1.550
H 0.423 0.529 -2.852
H 2.225 -0.966 -1.441
H 0.716 -1.726 -2.023

19
CC[C@@]1(F)C[C@@H](F)CO1 conformer 2, 0.05 kJ/mol
C 1.469 1.155 1.753
C 0.710 1.429 0.464
C 0.380 0.174 -0.301
F 1.588 -0.454 -0.645
C -0.485 -0.879 0.396
C -1.442 -1.356 -0.691
F -2.724 -0.888 -0.417
C -0.917 -0.683 -1.943
O -0.277 0.502 -1.475
H 0.872 0.564 2.448
H 1.723 2.090 2.249
H 2.392 0.615 1.553
H 1.293 2.065 -0.202
H -0.231 1.942 0.667
H 0.134 -1.677 0.796
H -1.065 -0.439 1.205
H -1.514 -2.437 -0.781
H -1.711 -0.398 -2.626
H -0.194 -1.325 -2.451

19
CC[C@@]1(F)C[C@@H](F)CO1 conformer 3, 0.13 kJ/mol
C -1.143 -0.288 2.367
C -0.146 0.506 1.538
C -0.289 0.266 0.056
F -1.579 0.668 -0.328
C 0.695 0.998 -0.859
C 1.073 -0.041 -1.911
F 2.382 -0.462 -1.696
C 0.123 -1.187 -1.626
O -0.161 -1.082 -0.233
H -2.164 -0.038 2.085
H -1.017 -0.065 3.424
H -1.001 -1.356 2.220
H 0.877 0.247 1.811
H -0.270 1.577 1.707
H 0.230 1.882 -1.284
H 1.591 1.291 -0.316
H 1.020 0.319 -2.935
H 0.574 -2.156 -1.813
H -0.795 -1.078 -2.206

**CP(C)C/C(O)=C\CCO**

- 1: C1-P2-C4-C5 -89°; P2-C4-C5-O6 71°; C4-C5-O6-H19 -178°; C5-C7-C8-C9 92°; C7-C8-C9-O10 -70°, 0.00
- 2: C1-P2-C4-C5 176°; P2-C4-C5-O6 47°; C4-C5-O6-H19 -15°; C5-C7-C8-C9 107°; C7-C8-C9-O10 -62°, 2.72
- 3: C1-P2-C4-C5 179°; P2-C4-C5-O6 62°; C4-C5-O6-H19 -24°; C5-C7-C8-C9 -100°; C7-C8-C9-O10 62°, 3.70
- 4: C1-P2-C4-C5 -84°; P2-C4-C5-O6 81°; C4-C5-O6-H19 -178°; C5-C7-C8-C9 66°; C7-C8-C9-O10 48°, 10.68
- 5: C1-P2-C4-C5 179°; P2-C4-C5-O6 61°; C4-C5-O6-H19 -25°; C5-C7-C8-C9 -109°; C7-C8-C9-O10 -176°, 11.23

**C#CCC(C)(C)C(=O)O**

- 1: C2-C3-C4-C5 61°; C3-C4-C7-O8 0°; C4-C7-O9-H19 -180°, 0.00
- 2: C2-C3-C4-C5 -176°; C3-C4-C7-O8 131°; C4-C7-O9-H19 -180°, 1.27
- 3: C2-C3-C4-C5 62°; C3-C4-C7-O8 125°; C4-C7-O9-H19 -179°, 2.26
- 4: C2-C3-C4-C5 -53°; C3-C4-C7-O8 131°; C4-C7-O9-H19 6°, 15.11
- 5: C2-C3-C4-C5 -180°; C3-C4-C7-O8 -64°; C4-C7-O9-H19 -4°, 22.65

19
C#CCC(C)(C)C(=O)O conformer 1, 0.00 kJ/mol
C 0.631 -0.894 3.033
C -0.077 -0.643 2.091
C -0.921 -0.332 0.940
C -0.106 0.084 -0.295
C 0.822 -1.049 -0.740
C 0.707 1.348 -0.007
C -1.094 0.379 -1.408
O -2.293 0.305 -1.325
O -0.477 0.750 -2.550
H 1.245 -1.119 3.870
H -1.612 0.469 1.203
H -1.534 -1.199 0.693
H 1.516 -1.280 0.066
H 0.255 -1.951 -0.972
H 1.388 -0.758 -1.621
H 0.058 2.172 0.291
H 1.402 1.149 0.807
H 1.271 1.650 -0.887
H -1.181 0.919 -3.189

19
C#CCC(C)(C)C(=O)O conformer 2, 1.27 kJ/mol
C 1.811 0.070 2.519
C 0.990 -0.411 1.780
C -0.007 -0.944 0.856
C -0.165 -0.092 -0.419
C -1.301 -0.680 -1.261
C 1.130 -0.069 -1.217
C -0.546 1.327 -0.039
O -0.029 2.329 -0.454
O -1.591 1.357 0.819
H 2.534 0.487 3.176
H -0.966 -1.018 1.367
H 0.281 -1.952 0.551
H -1.044 -1.697 -1.557
H -1.451 -0.092 -2.166
H -2.235 -0.704 -0.702
H 1.946 0.340 -0.624
H 1.389 -1.084 -1.517
H 1.019 0.544 -2.108
H -1.765 2.290 0.996

19
C#CCC(C)(C)C(=O)O conformer 3, 2.26 kJ/mol
C -0.726 -2.182 2.193
C -0.535 -1.079 1.745
C -0.305 0.251 1.187
C 0.172 0.205 -0.283
C -0.899 -0.442 -1.166
C 1.489 -0.548 -0.402
C 0.375 1.636 -0.748
O 1.383 2.086 -1.227
O -0.735 2.391 -0.580
H -0.894 -3.149 2.597
H 0.446 0.765 1.792
H -1.224 0.832 1.252
H -1.051 -1.472 -0.850
H -0.581 -0.444 -2.208
H -1.846 0.090 -1.091
H 2.263 -0.081 0.204
H 1.351 -1.574 -0.067
H 1.832 -0.555 -1.434
H -0.513 3.269 -0.913

19
C#CCC(C)(C)C(=O)O conformer 4, 15.11 kJ/mol
C 2.435 -0.917 1.594
C 1.405 -1.078 0.987
C 0.161 -1.215 0.230
C -0.441 0.110 -0.293
C -0.593 1.121 0.847
C -1.807 -0.204 -0.890
C 0.432 0.744 -1.383
O -0.004 1.122 -2.434
O 1.739 0.911 -1.101
H 3.341 -0.798 2.136
H -0.584 -1.677 0.879
H 0.322 -1.898 -0.606
H -1.244 0.707 1.618
H 0.362 1.368 1.307
H -1.046 2.039 0.474
H -2.457 -0.618 -0.119
H -2.263 0.698 -1.289
H -1.724 -0.921 -1.705
H 1.965 0.507 -0.252